**Conformers of COC(=O)CC=C=COc1ccccc1 (computed, isolated molecules, atoms numbered as in the SMILES, hydrogens last, from a machine-learned potential, ±0.4 kJ/mol)**

| conformer | shape | energy above the lowest (kJ/mol) |
| --- | --- | --- |
| 1 | C1-O2-C3-O4 0°; O2-C3-C5-C6 -168°; C3-C5-C6-C7 132°; C7-C8-O9-C10 142°; C8-O9-C10-C11 157° | 0.00 |
| 2 | C1-O2-C3-O4 -1°; O2-C3-C5-C6 158°; C3-C5-C6-C7 -133°; C7-C8-O9-C10 -143°; C8-O9-C10-C11 -157° | 0.05 |
| 3 | C1-O2-C3-O4 0°; O2-C3-C5-C6 129°; C3-C5-C6-C7 -125°; C7-C8-O9-C10 -140°; C8-O9-C10-C11 21° | 1.85 |